Calculated heats of reaction (isolated molecules, 298.15 K, ±3 kJ/mol)

{"reaction": "Cc1csc(F)c1N + chlorine, ClCl ⇌ Cc1c(Cl)sc(F)c1N + hydrogen chloride, Cl", "heat_of_reaction_kj_per_mol": -107}
{"reaction": "Cc1csc(F)c1N + chlorine, ClCl ⇌ Nc1c(CCl)csc1F + hydrogen chloride, Cl", "heat_of_reaction_kj_per_mol": -118}
{"reaction": "Cc1csc(F)c1N + nitric acid, O[N+](=O)[O-] ⇌ Cc1c([N+](=O)[O-])sc(F)c1N + water, O", "heat_of_reaction_kj_per_mol": -112}
{"reaction": "Cc1csnc1N(C)C + chlorine, ClCl ⇌ Cc1csnc1N(C)CCl + hydrogen chloride, Cl", "heat_of_reaction_kj_per_mol": -136}
{"reaction": "Cc1csnc1N(C)C + chlorine, ClCl ⇌ CN(C)c1nscc1CCl + hydrogen chloride, Cl", "heat_of_reaction_kj_per_mol": -113}
{"reaction": "Cc1csnc1N(C)C + nitric acid, O[N+](=O)[O-] ⇌ Cc1c(N(C)C)nsc1[N+](=O)[O-] + water, O", "heat_of_reaction_kj_per_mol": -104}
{"reaction": "Cc1csnc1N(C)C + chlorine, ClCl ⇌ Cc1c(N(C)C)nsc1Cl + hydrogen chloride, Cl", "heat_of_reaction_kj_per_mol": -113}
{"reaction": "Cc1csnc1P(C)C + chlorine, ClCl ⇌ Cc1csnc1P(C)CCl + hydrogen chloride, Cl", "heat_of_reaction_kj_per_mol": -114}
{"reaction": "Cc1csnc1P(C)C + nitric acid, O[N+](=O)[O-] ⇌ Cc1c(P(C)C)nsc1[N+](=O)[O-] + water, O", "heat_of_reaction_kj_per_mol": -101}
{"reaction": "Cc1csnc1P(C)C + chlorine, ClCl ⇌ CP(C)c1nscc1CCl + hydrogen chloride, Cl", "heat_of_reaction_kj_per_mol": -116}
{"reaction": "Cc1csnc1P(C)C + chlorine, ClCl ⇌ Cc1c(P(C)C)nsc1Cl + hydrogen chloride, Cl", "heat_of_reaction_kj_per_mol": -113}
{"reaction": "Cc1csnn1 + chlorine, ClCl ⇌ Cc1nnsc1Cl + hydrogen chloride, Cl", "heat_of_reaction_kj_per_mol": -99}
{"reaction": "Cc1csnn1 + nitric acid, O[N+](=O)[O-] ⇌ Cc1nnsc1[N+](=O)[O-] + water, O", "heat_of_reaction_kj_per_mol": -86}
{"reaction": "Cc1csnn1 + chlorine, ClCl ⇌ ClCc1csnn1 + hydrogen chloride, Cl", "heat_of_reaction_kj_per_mol": -104}
{"reaction": "Cc1n[nH]cc1C#N + methane, C ⇌ hydrogen cyanide, C#N + Cc1c[nH]nc1C", "heat_of_reaction_kj_per_mol": 44}
{"reaction": "Cc1n[nH]cc1C#N + chlorine, ClCl ⇌ N#Cc1c[nH]nc1CCl + hydrogen chloride, Cl", "heat_of_reaction_kj_per_mol": -103}
{"reaction": "Cc1n[nH]cc1C#N + chlorine, ClCl ⇌ Cc1n[nH]c(Cl)c1C#N + hydrogen chloride, Cl", "heat_of_reaction_kj_per_mol": -105}
{"reaction": "Cc1n[nH]cc1C#N + water, O ⇌ Cc1n[nH]cc1C(N)=O", "heat_of_reaction_kj_per_mol": -73}
{"reaction": "Cc1n[nH]nc1Br + chlorine, ClCl ⇌ ClCc1n[nH]nc1Br + hydrogen chloride, Cl", "heat_of_reaction_kj_per_mol": -104}
{"reaction": "Cc1n[nH]nc1Br + hydrogen chloride, Cl ⇌ Cc1n[nH]nc1Cl + hydrogen bromide, Br", "heat_of_reaction_kj_per_mol": 4}
{"reaction": "Cc1n[nH]nc1C#N + methane, C ⇌ hydrogen cyanide, C#N + Cc1n[nH]nc1C", "heat_of_reaction_kj_per_mol": 20}
{"reaction": "Cc1n[nH]nc1C#N + water, O ⇌ Cc1n[nH]nc1C(N)=O", "heat_of_reaction_kj_per_mol": -95}
{"reaction": "Cc1n[nH]nc1C#N + chlorine, ClCl ⇌ N#Cc1n[nH]nc1CCl + hydrogen chloride, Cl", "heat_of_reaction_kj_per_mol": -100}